Calculated proton affinities (gas phase, 298.15 K, machine-learned potential, ±2 kJ/mol)

c1nc2c(s1)CCN2:

ion formed	atom	proton affinity (kJ/mol)
c1[nH+]c2c(s1)CCN2	N	923.0
c1nc2c(s1)CC[NH2+]2	N	905.5

c1nc2c(s1)CNCS2:

ion formed	atom	proton affinity (kJ/mol)
c1[nH+]c2c(s1)CNCS2	N	921.4
c1nc2c(s1)C[NH2+]CS2	N	889.3
c1nc2c(s1)CNC[SH+]2	S	835.6

c1nc2c(s1)SCCC2:

ion formed	atom	proton affinity (kJ/mol)
c1[nH+]c2c(s1)SCCC2	N	927.0
c1nc2c(s1)[SH+]CCC2	S	820.5

c1nc2cnncc2s1:

ion formed	atom	proton affinity (kJ/mol)
c1nc2c[nH+]ncc2s1	N	926.4
c1nc2cn[nH+]cc2s1	N	922.3
c1[nH+]c2cnncc2s1	N	848.6